One bond to hydrogen stretched or pressed: computed positions (Å) and forces (eV/Å, ±0.009); atoms in the order of the SMILES, hydrogens last

| molecule | bond | relaxed length (Å) | length (Å) | force on H, away from its neighbour (eV/Å) | energy above the relaxed shape (eV) |
| --- | --- | --- | --- | --- | --- |
| CC#CCC(=N)C(=O)OC | C4–H14 | 1.087 | 1.196 | -2.637 | 0.158 |
| NC[C@@H]1C=C1C=O | C2–H11 | 1.091 | 1.004 | 3.652 | 0.146 |

# CC#CCC(=N)C(=O)OC

| atom | x (Å) | y (Å) | z (Å) | Fx (eV/Å) | Fy (eV/Å) | Fz (eV/Å) |
| --- | --- | --- | --- | --- | --- | --- |
| C1 | -2.077 | -0.641 | 2.699 | 0.010 | 0.000 | -0.006 |
| C2 | -0.906 | -0.059 | 2.051 | -0.037 | -0.019 | 0.018 |
| C3 | 0.064 | 0.424 | 1.522 | 0.118 | 0.039 | 0.011 |
| C4 | 1.256 | 0.962 | 0.865 | 1.683 | 0.342 | 1.583 |
| C5 | 1.785 | 0.003 | -0.171 | 0.048 | 0.048 | 0.123 |
| N6 | 2.903 | -0.574 | -0.016 | 0.047 | -0.045 | -0.024 |
| C7 | 0.959 | -0.274 | -1.409 | -0.003 | 0.030 | 0.012 |
| O8 | 1.226 | -1.146 | -2.196 | 0.012 | -0.026 | -0.011 |
| O9 | -0.061 | 0.572 | -1.534 | -0.026 | 0.006 | -0.019 |
| C10 | -0.878 | 0.352 | -2.692 | -0.008 | 0.022 | 0.030 |
| H11 | -2.235 | -0.197 | 3.680 | 0.002 | 0.005 | -0.004 |
| H12 | -1.948 | -1.713 | 2.829 | -0.004 | -0.004 | 0.003 |
| H13 | -2.973 | -0.475 | 2.103 | 0.003 | 0.004 | 0.001 |
| H14 | 2.129 | 1.141 | 1.663 | -1.915 | -0.397 | -1.769 |
| H15 | 1.014 | 1.915 | 0.393 | 0.059 | 0.011 | 0.070 |
| H16 | 3.066 | -1.194 | -0.813 | -0.002 | 0.003 | -0.001 |
| H17 | -1.288 | -0.653 | -2.671 | -0.007 | -0.014 | 0.001 |
| H18 | -0.288 | 0.481 | -3.595 | 0.011 | 0.001 | -0.016 |
| H19 | -1.667 | 1.093 | -2.636 | 0.011 | -0.005 | -0.002 |

# NC[C@@H]1C=C1C=O

| atom | x (Å) | y (Å) | z (Å) | Fx (eV/Å) | Fy (eV/Å) | Fz (eV/Å) |
| --- | --- | --- | --- | --- | --- | --- |
| N1 | -1.859 | -0.796 | 0.424 | -0.017 | 0.072 | 0.013 |
| C2 | -0.503 | -1.290 | 0.198 | 0.243 | 3.196 | 1.231 |
| C3 | 0.168 | -0.404 | -0.818 | 0.000 | 0.060 | 0.007 |
| C4 | 1.647 | -0.118 | -0.768 | 0.019 | -0.014 | -0.005 |
| C5 | 0.866 | 0.848 | -0.375 | 0.008 | 0.030 | -0.013 |
| C6 | 0.712 | 2.158 | 0.241 | -0.047 | -0.005 | 0.016 |
| O7 | -0.345 | 2.552 | 0.686 | 0.034 | -0.010 | -0.012 |
| H8 | -1.823 | 0.154 | 0.776 | -0.019 | -0.009 | 0.004 |
| H9 | -2.338 | -1.359 | 1.113 | -0.003 | 0.008 | 0.008 |
| H10 | 0.120 | -1.317 | 1.101 | 0.013 | 0.072 | 0.025 |
| H11 | -0.568 | -2.228 | -0.154 | -0.246 | -3.408 | -1.290 |
| H12 | -0.328 | -0.383 | -1.785 | 0.011 | -0.007 | 0.016 |
| H13 | 2.637 | -0.510 | -0.909 | -0.005 | 0.011 | 0.001 |
| H14 | 1.621 | 2.774 | 0.297 | 0.009 | 0.004 | 0.000 |